Proton affinities (computed, gas phase, 298.15 K, machine-learned potential, ±0.6 kcal/mol)

CC(=O)c1cnc(S(C)(=O)=O)nc1:

ion formed: atom, proton affinity (kcal/mol)
CC(=O)c1cnc(S(C)(=O)=O)[nH+]c1: N, 208.6
CC(=O)c1cnc(S(C)(=O)=[OH+])nc1: O, 197.8
CC(=[OH+])c1cnc(S(C)(=O)=O)nc1: O, 187.6

NC(=O)c1cocc1F:

NC(=[OH+])c1cocc1F: O, 206.8

C=CC(C=O)SC:

C=CC(C=O)[SH+]C: S, 199.0

Brc1ccnc(-c2ccccc2)n1:

Brc1cc[nH+]c(-c2ccccc2)n1: N, 217.6
Brc1ccnc(-c2ccccc2)[nH+]1: N, 215.1

COc1ccc(CC#Cc2cccs2)cc1:

C[OH+]c1ccc(CC#Cc2cccs2)cc1: O, 189.8

O=C(NCCc1ccccc1)c1cccc(S)c1:

[OH+]=C(NCCc1ccccc1)c1cccc(S)c1: O, 220.6
O=C(NCCc1ccccc1)c1cccc([SH2+])c1: S, 192.2

CNc1cccc(P(C)C)c1C=O:

CNc1cccc([PH+](C)C)c1C=O: P, 235.3
C[NH2+]c1cccc(P(C)C)c1C=O: N, 220.9
CNc1cccc(P(C)C)c1C=[OH+]: O, 215.9

CCCOC(=O)CN:

CCCOC(=O)C[NH3+]: N, 217.7
CCCOC(=[OH+])CN: O, 211.2